A relaxed molecule: calculated positions (Å); atoms in no particular order

atom x y z
C1 1.196 0.154 2.612
H2 -2.406 0.357 -0.322
H3 2.050 -0.422 2.954
H4 -1.511 1.456 -1.374
H5 0.523 1.269 0.269
H6 1.420 -0.856 -1.906
C7 -0.428 -0.352 -0.881
H8 -2.227 -0.010 -2.043
H9 0.233 -1.499 1.534
H10 0.781 0.741 -2.304
H11 -0.671 -1.397 -0.674
C12 0.514 -0.456 1.446
C13 -1.724 0.405 -1.170
Br14 -0.003 0.207 4.166
C15 0.506 -0.293 -2.088
H16 0.018 -0.702 -2.973
H17 1.485 1.182 2.427
C18 0.243 0.219 0.329

Bonds of each atom but hydrogen, with their lengths:
C1: H3 1.085, C12 1.482, Br14 1.963, H17 1.084
C7: H11 1.093, C13 1.528, C15 1.527, C18 1.497
C12: C1 1.482, H9 1.084, C18 1.333
C13: H2 1.089, H4 1.092, C7 1.528, H8 1.090
Br14: C1 1.963
C15: H6 1.089, C7 1.527, H10 1.092, H16 1.090
C18: H5 1.088, C7 1.497, C12 1.333

Double bond: C12=C18

SMILES: CC(C)/C=C/CBr

Atoms in the order of the SMILES: C15, C7, C13, C18, C12, C1, Br14